Calculated reaction thermochemistry (gas phase, 298.15 K, from a machine-learned potential, ±0.03 eV)

reaction: type, ΔH (eV)
O=NC([SiH3])CC1CCC1 + C (methane) → CC([SiH3])N=O + CC1CCC1 (methylcyclobutane): exchange of groups with methane, 0.122
O=NC([SiH3])CC1CCC1 + ClCl (chlorine) → O=NC([SiH3])CC1(Cl)CCC1 + Cl (hydrogen chloride): chlorination of a saturated carbon, -1.422
O=NC([SiH3])CC1CCC1 + C (methane) → CCC1CCC1 (ethylcyclobutane) + O=NC[SiH3]: exchange of groups with methane, 0.179
O=NC([SiH3])CC1CCC1 + [H][H] (hydrogen) → CCC(C)CC([SiH3])N=O: opening of the four-membered ring with hydrogen, -1.485
CSSCc1ccco1 + O[N+](=O)[O-] (nitric acid) → CSSCc1cc([N+](=O)[O-])co1 + O (water): nitration of the aromatic ring with nitric acid, -1.167
CSSCc1ccco1 + C (methane) → CSSC (dimethyl disulfide) + Cc1ccco1 (2-methylfuran): exchange of groups with methane, 0.175
CSSCc1ccco1 + ClCl (chlorine) → ClCSSCc1ccco1 + Cl (hydrogen chloride): chlorination of a saturated carbon, -1.146
CSSCc1ccco1 + ClCl (chlorine) → CSSCc1ccc(Cl)o1 + Cl (hydrogen chloride): chlorination of the aromatic ring, -1.148
N#CCC(=O)COC(F)(F)F + NO (hydroxylamine) → N#CCC(COC(F)(F)F)=NO + O (water): oxime formation, -0.566
N#CCC(=O)COC(F)(F)F + [H][H] (hydrogen) → N#CCC(O)COC(F)(F)F: hydrogenation of the C=O bond, -0.922
N#CCC(=O)COC(F)(F)F + CN (methylamine) → CN=C(CC#N)COC(F)(F)F + O (water): imine formation with methylamine, -0.128
N#CCC(=O)COC(F)(F)F + C (methane) → CCOC(F)(F)F + N#CCC=O: exchange of groups with methane, 0.187
O=C(Cc1ccco1)SCc1ccccc1 + OO (hydrogen peroxide) → O=C(Cc1ccco1)S(=O)Cc1ccccc1 + O (water): oxidation of the sulfur atom with hydrogen peroxide, -1.924
O=C(Cc1ccco1)SCc1ccccc1 + C (methane) → CC(=O)SCc1ccccc1 + Cc1ccco1 (2-methylfuran): exchange of groups with methane, 0.022
O=C(Cc1ccco1)SCc1ccccc1 + ClCl (chlorine) → O=C(Cc1cc(Cl)co1)SCc1ccccc1 + Cl (hydrogen chloride): chlorination of the aromatic ring, -1.147
O=C(Cc1ccco1)SCc1ccccc1 + ClCl (chlorine) → O=C(SCc1ccccc1)C(Cl)c1ccco1 + Cl (hydrogen chloride): chlorination of a saturated carbon, -1.031
CP(C)C1CCC1S + [H][H] (hydrogen) → CCC(S)CP(C)C: opening of the four-membered ring with hydrogen, -1.415
CP(C)C1CCC1S + ClCl (chlorine) → CP(C)C1CC(Cl)C1S + Cl (hydrogen chloride): chlorination of a saturated carbon, -1.369
CP(C)C1CCC1S + [H][H] (hydrogen) → CP(C)CCCCS: opening of the four-membered ring with hydrogen, -1.325
CP(C)C1CCC1S + ClCl (chlorine) → CP(C)C1CCC1(S)Cl + Cl (hydrogen chloride): chlorination of a saturated carbon, -1.281
C[Si](C)(C)CC(=O)Br + Cl (hydrogen chloride) → C[Si](C)(C)CC(=O)Cl + Br (hydrogen bromide): exchange of bromine for chlorine, 0.053
C[Si](C)(C)CC(=O)Br + ClCl (chlorine) → C[Si](C)(C)C(Cl)C(=O)Br + Cl (hydrogen chloride): chlorination of a saturated carbon, -0.978
C[Si](C)(C)CC(=O)Br + C (methane) → CC[Si](C)(C)C + O=CBr: exchange of groups with methane, 0.716
C[Si](C)(C)CC(=O)Br + ClCl (chlorine) → C[Si](C)(CCl)CC(=O)Br + Cl (hydrogen chloride): chlorination of a saturated carbon, -1.073